Isomers (computed, isolated molecules, 298.15 K)

C12H12N2 (±3 kJ/mol):

{"isomer": "c1ncc2ccc3c(c2n1)CCCC3", "delta_h_relative_to_the_lowest_isomer_listed_kj_per_mol": 0}
{"isomer": "c1ncc2cc3c(cc2n1)CCCC3", "delta_h_relative_to_the_lowest_isomer_listed_kj_per_mol": 6}
{"isomer": "c1cc2c3c(ccc2cn1)CCCN3", "delta_h_relative_to_the_lowest_isomer_listed_kj_per_mol": 19}
{"isomer": "c1cc2cc3c(cc2cn1)CNCC3", "delta_h_relative_to_the_lowest_isomer_listed_kj_per_mol": 44}
{"isomer": "c1ccc(CNc2ccccn2)cc1", "delta_h_relative_to_the_lowest_isomer_listed_kj_per_mol": 49}
{"isomer": "C[C@@H](c1ccccc1)c1ncccn1", "delta_h_relative_to_the_lowest_isomer_listed_kj_per_mol": 50}
{"isomer": "C[C@@H](c1ccccc1)c1cncnc1", "delta_h_relative_to_the_lowest_isomer_listed_kj_per_mol": 64}
{"isomer": "c1ccc(CCc2cnccn2)cc1", "delta_h_relative_to_the_lowest_isomer_listed_kj_per_mol": 69}
{"isomer": "c1cc2c3c(ccc2nn1)CCCC3", "delta_h_relative_to_the_lowest_isomer_listed_kj_per_mol": 100}
{"isomer": "c1cc2cc3c(cc2nn1)CCCC3", "delta_h_relative_to_the_lowest_isomer_listed_kj_per_mol": 103}
{"isomer": "CCc1ccc(-c2ccccc2)nn1", "delta_h_relative_to_the_lowest_isomer_listed_kj_per_mol": 126}
{"isomer": "Cc1ccc(Cc2ccccc2)nn1", "delta_h_relative_to_the_lowest_isomer_listed_kj_per_mol": 128}

C7H9NO4 (±0.9 kJ/mol):

{"isomer": "CC(=O)CC(=O)O/N=C/[C@@H]1CO1", "delta_h_relative_to_the_lowest_isomer_listed_kj_per_mol": 0}
{"isomer": "CC(=O)CC(=O)O/N=C\\[C@@H]1CO1", "delta_h_relative_to_the_lowest_isomer_listed_kj_per_mol": 1}

C12H23BN4O3 (±1.3 kJ/mol):

{"isomer": "O=C(N[C@@H]1C[C@@H](B(O)O)CN1)[C@@H]1CCN[C@@H]2NC[C@@H]2C1", "delta_h_relative_to_the_lowest_isomer_listed_kj_per_mol": 0}
{"isomer": "O=C(N[C@@H]1C[C@@H](B(O)O)CN1)[C@H]1CCN[C@@H]2NC[C@@H]2C1", "delta_h_relative_to_the_lowest_isomer_listed_kj_per_mol": 21}
{"isomer": "O=C(N[C@@H]1C[C@@H](B(O)O)CN1)[C@H]1CCN[C@@H]2NC[C@H]2C1", "delta_h_relative_to_the_lowest_isomer_listed_kj_per_mol": 24}
{"isomer": "O=C(N[C@@H]1C[C@@H](B(O)O)CN1)[C@@H]1CCN[C@H]2NC[C@H]2C1", "delta_h_relative_to_the_lowest_isomer_listed_kj_per_mol": 26}

C14H15BN4O2 (±1.3 kJ/mol):

{"isomer": "OB(O)[C@@H]1Cc2ccccc2[C@H](/C=N/c2cnccn2)N1", "delta_h_relative_to_the_lowest_isomer_listed_kj_per_mol": 0}
{"isomer": "OB(O)[C@@H]1Cc2ccccc2[C@@H](/C=N/c2cnccn2)N1", "delta_h_relative_to_the_lowest_isomer_listed_kj_per_mol": 0}
{"isomer": "OB(O)[C@@H]1Cc2ccccc2[C@H](/C=N\\c2cnccn2)N1", "delta_h_relative_to_the_lowest_isomer_listed_kj_per_mol": 8}
{"isomer": "OB(O)[C@@H]1Cc2ccccc2[C@@H](/C=N\\c2cnccn2)N1", "delta_h_relative_to_the_lowest_isomer_listed_kj_per_mol": 13}

C4H5N3OS (±1.7 kJ/mol):

{"isomer": "Nc1nc(=O)[nH]cc1S", "delta_h_relative_to_the_lowest_isomer_listed_kj_per_mol": 0}
{"isomer": "N#CNC(=S)N[C@@H]1CO1", "delta_h_relative_to_the_lowest_isomer_listed_kj_per_mol": 236}

C9H12O2S2 (±1 kJ/mol):

{"isomer": "C[S@@](=O)Cc1cccc([S@@](C)=O)c1", "delta_h_relative_to_the_lowest_isomer_listed_kj_per_mol": 0}
{"isomer": "C[S@](=O)Cc1cccc([S@@](C)=O)c1", "delta_h_relative_to_the_lowest_isomer_listed_kj_per_mol": 3}